Geometry and vibrations (computed, isolated molecules, Å, at the energy minimum)

CC(=O)OCC#CCCc1ccccc1, C13H14O2:

29
CC(=O)OCC#CCCc1ccccc1 C13H14O2
H 3.46 0.72 1.84
H 0.76 0.41 -1.47
O 2.66 -0.76 -0.12
C -2.16 -1.47 -1.22
C -1.84 -0.19 -2.01
H 1.64 2.16 0.01
H -2.76 0.14 -2.49
H -1.12 -0.43 -2.79
H -3.24 1.65 -0.58
C 0.57 2.05 -0.11
C -1.68 2.74 0.40
H -2.89 -1.24 -0.43
C 2.39 -0.93 1.05
C -1.30 0.91 -1.13
C 0.06 -2.47 -0.13
C -0.96 -2.05 -0.61
H -2.36 3.40 0.92
C -2.17 1.76 -0.45
H 0.08 3.67 1.22
H -2.61 -2.21 -1.88
C 2.69 0.02 2.16
O 1.75 -2.02 1.51
C -0.31 2.90 0.57
H 1.78 0.57 2.39
C 0.07 1.07 -0.96
H 3.01 -0.51 3.05
C 1.29 -2.94 0.50
H 2.07 -3.07 -0.25
H 1.13 -3.87 1.02

Vibrational wavenumbers, cm⁻¹: 26, 28, 57, 72, 83, 103, 109, 127, 181, 239, 302, 306, 330, 353, 407, 414, 476, 504, 537, 586, 603, 628, 669, 712, 749, 767, 777, 848, 862, 911, 945, 957, 989, 994, 1007, 1019, 1027, 1048, 1053, 1064, 1072, 1103, 1165, 1171, 1193, 1199, 1234, 1244, 1268, 1309, 1331, 1352, 1368, 1376, 1396, 1417, 1479, 1480, 1485, 1488, 1489, 1494, 1533, 1632, 1654, 1801, 2318, 3043, 3050, 3062, 3085, 3086, 3104, 3142, 3142, 3163, 3179, 3179, 3189, 3198, 3205
Zero-point energy: 626.5 kJ/mol
Entropy at 298.15 K (vibrations below 60 cm^-1 counted as 60): 513.9 J/(mol K)
Rotational constants (GHz): 0.788, 0.484, 0.338

CC(=O)OCC#CCS, C6H8O2S:

17
CC(=O)OCC#CCS C6H8O2S
H -0.76 3.76 -0.12
H -0.74 2.22 2.07
C -0.36 -1.87 0.13
H -0.46 -3.29 1.70
H -1.05 -0.72 -2.01
C 0.12 1.91 -0.59
O 0.49 -1.51 -0.86
S 0.33 3.01 1.90
H 1.00 3.79 -0.22
O -1.47 -1.42 0.25
H 0.61 -0.54 -2.62
C -0.02 -0.49 -1.74
H 1.05 -2.36 1.63
C 0.05 0.83 -1.12
C 0.29 -2.87 1.04
C 0.14 3.19 0.10
H 0.78 -3.64 0.46

Vibrational wavenumbers, cm⁻¹: 16, 33, 54, 78, 108, 163, 224, 238, 301, 346, 373, 444, 551, 605, 670, 703, 802, 805, 849, 993, 1014, 1053, 1068, 1073, 1177, 1217, 1267, 1285, 1311, 1398, 1418, 1476, 1481, 1485, 1488, 1809, 2321, 2708, 3066, 3074, 3086, 3124, 3143, 3144, 3183
Zero-point energy: 336.3 kJ/mol
Entropy at 298.15 K (vibrations below 60 cm^-1 counted as 60): 441.3 J/(mol K)
Rotational constants (GHz): 2.232, 0.632, 0.540

CC(C)(C)CC#CCC(C)(C)C, C12H22:

34
CC(C)(C)CC#CCC(C)(C)C C12H22
C 2.48 -1.08 0.95
H 1.63 -4.32 0.09
H 0.88 -0.91 -1.27
C -1.57 2.17 -0.37
C -1.14 0.08 0.97
H -2.99 1.12 -1.63
H 0.18 3.11 0.50
H 0.72 -2.65 -1.58
H -2.95 1.11 0.90
C -0.09 2.55 -0.39
H 2.31 -1.87 -1.67
H 3.45 -1.06 0.44
H 0.53 1.65 -0.44
C -2.42 3.44 -0.30
H 2.42 -3.75 1.57
H -2.24 4.07 -1.17
H -1.67 1.93 1.77
H 0.13 3.16 -1.27
C -0.52 -0.96 1.02
H -0.36 -3.02 0.68
H 0.43 -2.45 2.14
H 3.22 -3.55 0.00
H -3.48 3.20 -0.28
C 0.24 -2.20 1.09
C 1.36 -1.88 -1.13
H 2.66 -1.28 2.01
H -1.35 0.46 -1.68
C -1.88 1.33 0.89
H 2.02 -0.10 0.86
C 1.59 -2.16 0.35
C -1.93 1.38 -1.62
H -1.73 1.98 -2.52
H -2.18 4.02 0.59
C 2.25 -3.53 0.51

Vibrational wavenumbers, cm⁻¹: 19, 44, 46, 85, 130, 201, 220, 246, 256, 273, 275, 276, 280, 307, 325, 327, 332, 382, 390, 398, 402, 403, 407, 482, 581, 757, 758, 814, 899, 904, 926, 940, 953, 954, 954, 956, 962, 963, 1052, 1055, 1063, 1066, 1164, 1191, 1198, 1242, 1243, 1283, 1286, 1322, 1323, 1351, 1355, 1401, 1402, 1403, 1403, 1427, 1429, 1475, 1476, 1484, 1485, 1491, 1492, 1493, 1493, 1509, 1511, 1512, 1513, 1523, 1524, 2308, 3022, 3022, 3023, 3023, 3024, 3024, 3029, 3029, 3064, 3064, 3097, 3097, 3099, 3099, 3100, 3101, 3105, 3105, 3108, 3109, 3112, 3113
Zero-point energy: 815.5 kJ/mol
Entropy at 298.15 K (vibrations below 60 cm^-1 counted as 60): 502.8 J/(mol K)
Rotational constants (GHz): 1.920, 0.391, 0.380

CC(C)(C)CC#CCC1CC1, C11H18:

29
CC(C)(C)CC#CCC1CC1 C11H18
H 0.28 1.36 2.22
C 1.26 -0.97 1.14
H -0.90 -2.67 1.28
H -2.12 -1.47 1.72
H 2.15 0.36 -3.18
H 0.85 -0.53 3.80
H -0.85 -0.99 3.86
C -1.15 1.21 -2.42
H -2.03 1.50 -2.97
C 0.15 1.14 -3.16
H 0.45 2.19 -1.24
C 1.21 -0.33 -1.45
H 2.03 -0.38 1.65
C 0.08 -1.14 3.32
H 0.12 1.41 -4.21
H 1.54 -2.02 1.25
C -0.48 0.73 1.76
C 1.15 0.04 -2.86
H -0.61 1.04 0.72
H -0.25 3.24 -2.57
C -0.09 -0.74 1.85
H 0.90 -0.84 -3.46
C -1.17 -1.61 1.21
H 0.37 -2.19 3.41
C -0.09 2.25 -2.18
C 1.24 -0.62 -0.28
H -1.43 0.90 2.28
H -1.30 -1.36 0.16
H -1.31 0.48 -1.64

Vibrational wavenumbers, cm⁻¹: 31, 57, 62, 108, 132, 208, 239, 270, 277, 286, 315, 330, 336, 374, 383, 399, 403, 485, 604, 754, 758, 782, 811, 830, 874, 902, 932, 954, 954, 963, 998, 1024, 1052, 1053, 1065, 1082, 1104, 1140, 1166, 1194, 1205, 1240, 1243, 1258, 1284, 1322, 1350, 1358, 1402, 1403, 1408, 1428, 1466, 1476, 1485, 1486, 1492, 1494, 1510, 1512, 1517, 1524, 2310, 3023, 3024, 3024, 3030, 3033, 3066, 3069, 3097, 3100, 3101, 3106, 3110, 3114, 3144, 3146, 3165, 3231, 3242
Zero-point energy: 686.0 kJ/mol
Entropy at 298.15 K (vibrations below 60 cm^-1 counted as 60): 467.1 J/(mol K)
Rotational constants (GHz): 2.060, 0.554, 0.506